# Electron affinities of radicals (calculated, gas phase, 298.15 K, ±2 kJ/mol)

| radical | anion | electron affinity (kJ/mol) |
| --- | --- | --- |
| C[C](CC(C)C)C(=O)O | C[C-](CC(C)C)C(=O)O | 150 |
| CC(C)CC(C)C([O])=O | CC(C)CC(C)C(=O)[O-] | 332 |
| CC(C)CC(C)[O] | CC(C)CC(C)[O-] | 194 |